Computed electron affinities of radicals (gas phase, 298.15 K, machine-learned potential, ±0.5 kcal/mol)

| radical | anion | electron affinity (kcal/mol) |
| --- | --- | --- |
| NCCC=CC[O] | NCCC=CC[O-] | 47.6 |
| [O]Cc1ccc(-c2ccccc2)o1 | [O-]Cc1ccc(-c2ccccc2)o1 | 53.0 |
| NC(=O)[CH]C(=O)OCCO | NC(=O)[CH-]C(=O)OCCO | 68.3 |
| [NH]C(=O)CC(=O)OCCO | [NH-]C(=O)CC(=O)OCCO | 83.6 |